**Reaction enthalpies from bond strengths (calculated, gas phase, 298.15 K, bond dissociation enthalpies in kcal/mol, ±0.6 kcal/mol)**

COC(=O)CCc1cccc(C#N)c1 + O (water) → N#Cc1cccc(CO)c1 + COC(C)=O (methyl acetate); broken C-C in COC(=O)CCc1cccc(C#N)c1 75.1, O-H in O (water) 118.6; formed C-O in N#Cc1cccc(CO)c1 81.3, C-H in COC(C)=O (methyl acetate) 98.5; ΔH 193.7 - 179.8 = 13.9 kcal/mol